A distorted molecule: calculated positions (Å), displacements from the relaxed shape (Å), forces (kcal/mol/Å, ±0.2) and work on the way back, half of force times distance (kcal/mol); atoms in the order of the SMILES, hydrogens last

C=C[C@@H]1N[C@@H]1CO:

atom x y z dx dy dz Fx Fy Fz work
C1 0.285 0.723 -2.591 -0.036 0.060 -0.050 57.0 -106.1 99.8 6.7
C2 -0.171 0.386 -1.334 0.000 0.000 0.000 1.6 24.3 -45.0 0.0
C3 0.440 -0.621 -0.448 0.000 0.000 0.000 2.9 0.8 -6.8 0.0
N4 -0.459 -1.422 0.417 0.000 0.000 0.000 0.3 0.7 -0.1 0.0
C5 0.493 -0.490 1.031 0.000 0.000 0.000 -0.4 0.0 0.0 0.0
C6 -0.151 0.647 1.794 0.000 0.000 0.000 -0.7 0.3 0.2 0.0
O7 -1.496 0.843 1.423 0.000 0.000 0.000 0.5 0.5 0.5 0.0
H8 1.192 0.147 -2.927 0.000 0.000 0.000 -23.2 19.9 -0.4 0.0
H9 -0.132 1.413 -3.172 0.000 0.000 0.000 -37.7 61.3 -50.2 0.0
H10 -1.037 0.910 -0.953 0.000 0.000 0.000 -0.3 -1.4 2.9 0.0
H11 1.271 -1.160 -0.891 0.000 0.000 0.000 0.1 -0.1 0.2 0.0
H12 -0.136 -2.379 0.479 0.000 0.000 0.000 0.0 0.4 -0.4 0.0
H13 1.368 -0.913 1.509 0.000 0.000 0.000 0.1 0.1 -0.2 0.0
H14 0.387 1.578 1.611 0.000 0.000 0.000 0.1 -0.1 -0.1 0.0
H15 -0.081 0.425 2.864 0.000 0.000 0.000 0.1 -0.1 -0.1 0.0
H16 -1.811 -0.025 1.141 0.000 0.000 0.000 -0.3 -0.4 -0.2 0.0

Sum of the work: 6.7 kcal/mol. Energy above the relaxed shape: 6.4 kcal/mol